# Dissociation curves of C=C[C@@H](C)C=O and C#N, O···H (calculated, isolated molecules, molecules kept rigid in the shapes that they have in contact, zero with the same shapes far apart, ±0.004 eV)

distance (Å): interaction energy (eV)
1.63: -0.103
1.83: -0.225
2.03: -0.252
2.23: -0.238
2.43: -0.210
2.73: -0.165
3.03: -0.128
3.53: -0.085
4.03: -0.058
5.03: -0.030
6.03: -0.018
8.03: -0.008